## Electron affinities of radicals, computed (isolated molecules, 298.15 K, ±0.5 kcal/mol)

radical: anion; electron affinity (kcal/mol)
CC1CCC[C](C(N)=O)C1: CC1CCC[C-](C(N)=O)C1; 31.1
CC1CCCC(C([NH])=O)C1: CC1CCCC(C([NH-])=O)C1; 66.3
CC1CCC[C](C=O)C1: CC1CCC[C-](C=O)C1; 37.1
CC1CCCC(C[NH])C1: CC1CCCC(C[NH-])C1; 17.5
CC1CCCC(C[O])C1: CC1CCCC(C[O-])C1; 43.6
CC1CCC[C](S(C)(=O)=O)C1: CC1CCC[C-](S(C)(=O)=O)C1; 42.0
[CH2]S(=O)(=O)C1CCCC(C)C1: [CH2-]S(=O)(=O)C1CCCC(C)C1; 52.1
CCC1CCC[C](C(=O)O)C1: CCC1CCC[C-](C(=O)O)C1; 36.4
CCC1CCCC(C([O])=O)C1: CCC1CCCC(C(=O)[O-])C1; 79.3